# Isomers, calculated (isolated molecules, 298.15 K)

## C13H19NO6S2 (±0.9 kcal/mol)

isomer: ΔH relative to the lowest isomer listed (kcal/mol)
- CCOc1cc([C@H](OC)C(=O)OC)cc(SC)c1S(N)(=O)=O: 0.0
- CO[C@H]1CC[C@H](S(=O)(=O)c2cc(O)cs2)[C@@H](O)[C@@H](/C=N\O)C1: 35.7

## C13H20N2O6 (±0.9 kcal/mol)

- CCO[C@]1([C@H](O)c2cnno2)C[C@H](C(=O)O)CC[C@H]1CO: 20.4
- COC(=O)[C@](C)(Oc1cnc(CO)[nH]1)[C@@H](C)[C@@H](O)CC=O: 0.0

## C7H8N2O3 (±0.2 kcal/mol)

- N#CCCOC(=O)/C=C/C(N)=O: 0.0
- N#CCCOC(=O)/C=C\C(N)=O: 1.9

## C10H12F3NOS (±0.3 kcal/mol)

- C[S@](=O)[C@@H](N)Cc1ccc(C(F)(F)F)cc1: 0.0
- C[S@](=O)[C@H](N)Cc1ccc(C(F)(F)F)cc1: 0.4